## Isomers (computed, gas phase, 298.15 K)

### C7H13NO4S (±0.02 eV)

isomer: enthalpy above the lowest of these (eV)
CS(=O)(=O)[C@H]1CCC[C@H]([N+](=O)[O-])C1: 2.596
CN(C)CC(=O)C(=O)CS(C)(=O)=O: 1.460
CC(=O)OCS(=O)(=O)NCC1CC1: 1.138
CS(=O)(=O)[C@H](O)C(=O)[C@H]1CCNC1: 0.945
COC(=O)CN(C)C(=O)C[S@](C)=O: 0.608
COC(=O)[C@]1(S(C)(=O)=O)CCCN1: 0.443
CC(=O)N[C@H]1C[C@@H](S(C)(=O)=O)CO1: 0.107
CS(=O)(=O)[C@H]1CCN(CO)C(=O)C1: 0.000

### C4H8FNO (±0.007 eV)

CC/C(CF)=N/O: 0.000
CC/C(CF)=N\O: 0.000

### C6H11NO3 (±0.009 eV)

CC(=O)CC/C(CO)=N/O: 0.009
CC(=O)CC/C(CO)=N\O: 0.000

### C4H9BFNO3 (±0.02 eV)

CO/C(CF)=N/CB(O)O: 1.692
N=C(CCF)OCB(O)O: 1.219
CN(CB(O)O)C(=O)CF: 0.873
O=CN(CCF)CB(O)O: 0.844
O=C(CCF)NCB(O)O: 0.387
O=C(CB(O)O)NCCF: 0.178
CC(=O)N[C@H](F)CB(O)O: 0.000

### C3H9NSSi (±0.007 eV)

CS[C@H]1N[C@H]1[SiH3]: 0.039
CS[C@H]1N[C@@H]1[SiH3]: 0.000

### C4H8O2 (±0.007 eV)

C/C(O)=C\CO: 0.147
C/C(O)=C/CO: 0.000

### C9H14N2OS (±0.01 eV)

C[S@](=O)C[C@@H](N)c1ccc(N)cc1: 0.027
C[S@](=O)C[C@H](N)c1ccc(N)cc1: 0.000

### C8H9F (±0.008 eV)

CC#C/C=C\C=C/CF: 0.112
CC#C/C=C/C=C\CF: 0.082
CC#C/C=C/C=C/CF: 0.013
CC#C/C=C\C=C\CF: 0.000